**Computed conformers (isolated molecules, atoms numbered as in the SMILES, hydrogens last, from a machine-learned potential, ±0.1 kcal/mol)**

**CC(F)(F)[C@@H]1CCNCCS1**

| conformer | shape | energy above the lowest (kcal/mol) |
| --- | --- | --- |
| 1 | C1-C2-C5-C6 -174° | 0.00 |
| 2 | C1-C2-C5-C6 68° | 0.91 |
| 3 | C1-C2-C5-C6 57° | 1.64 |
| 4 | C1-C2-C5-C6 175° | 1.67 |
| 5 | C1-C2-C5-C6 -178° | 2.02 |

**CO/C=C/C=C/C=C/CF**

| conformer | shape | energy above the lowest (kcal/mol) |
| --- | --- | --- |
| 1 | C1-O2-C3-C4 0°; C3-C4-C5-C6 -179°; C5-C6-C7-C8 -179°; C7-C8-C9-F10 120° | 0.00 |
| 2 | C1-O2-C3-C4 173°; C3-C4-C5-C6 179°; C5-C6-C7-C8 180°; C7-C8-C9-F10 119° | 1.92 |
| 3 | C1-O2-C3-C4 0°; C3-C4-C5-C6 -179°; C5-C6-C7-C8 27°; C7-C8-C9-F10 118° | 3.21 |
| 4 | C1-O2-C3-C4 -2°; C3-C4-C5-C6 -33°; C5-C6-C7-C8 180°; C7-C8-C9-F10 118° | 3.22 |
| 5 | C1-O2-C3-C4 -162°; C3-C4-C5-C6 31°; C5-C6-C7-C8 180°; C7-C8-C9-F10 121° | 5.00 |

**CO/C=C/C=C/C=C\CF**

| conformer | shape | energy above the lowest (kcal/mol) |
| --- | --- | --- |
| 1 | C1-O2-C3-C4 1°; C3-C4-C5-C6 179°; C5-C6-C7-C8 178°; C7-C8-C9-F10 126° | 0.00 |
| 2 | C1-O2-C3-C4 -172°; C3-C4-C5-C6 180°; C5-C6-C7-C8 179°; C7-C8-C9-F10 128° | 1.91 |
| 3 | C1-O2-C3-C4 0°; C3-C4-C5-C6 -178°; C5-C6-C7-C8 36°; C7-C8-C9-F10 143° | 2.31 |
| 4 | C1-O2-C3-C4 171°; C3-C4-C5-C6 179°; C5-C6-C7-C8 179°; C7-C8-C9-F10 0° | 3.15 |
| 5 | C1-O2-C3-C4 3°; C3-C4-C5-C6 33°; C5-C6-C7-C8 -179°; C7-C8-C9-F10 -127° | 3.20 |

**CO/C=C/C=C\C=C/CF**

| conformer | shape | energy above the lowest (kcal/mol) |
| --- | --- | --- |
| 1 | C1-O2-C3-C4 0°; C3-C4-C5-C6 180°; C5-C6-C7-C8 -178°; C7-C8-C9-F10 -133° | 0.00 |
| 2 | C1-O2-C3-C4 0°; C3-C4-C5-C6 178°; C5-C6-C7-C8 -51°; C7-C8-C9-F10 -134° | 1.44 |
| 3 | C1-O2-C3-C4 175°; C3-C4-C5-C6 -180°; C5-C6-C7-C8 178°; C7-C8-C9-F10 127° | 1.92 |
| 4 | C1-O2-C3-C4 2°; C3-C4-C5-C6 40°; C5-C6-C7-C8 -169°; C7-C8-C9-F10 -123° | 3.07 |

**CO/C=C/C=C\C=C\CF**

| conformer | shape | energy above the lowest (kcal/mol) |
| --- | --- | --- |
| 1 | C1-O2-C3-C4 0°; C3-C4-C5-C6 -180°; C5-C6-C7-C8 180°; C7-C8-C9-F10 0° | 0.00 |
| 2 | C1-O2-C3-C4 171°; C3-C4-C5-C6 179°; C5-C6-C7-C8 179°; C7-C8-C9-F10 -120° | 1.84 |
| 3 | C1-O2-C3-C4 0°; C3-C4-C5-C6 -178°; C5-C6-C7-C8 41°; C7-C8-C9-F10 118° | 2.53 |
| 4 | C1-O2-C3-C4 2°; C3-C4-C5-C6 43°; C5-C6-C7-C8 -174°; C7-C8-C9-F10 120° | 3.17 |
| 5 | C1-O2-C3-C4 0°; C3-C4-C5-C6 -177°; C5-C6-C7-C8 41°; C7-C8-C9-F10 2° | 3.37 |

**OC[C@@]12C[C@@H]1NC[C@@](S)(/C=C/c1ccnnc1)C2**

| conformer | shape | energy above the lowest (kcal/mol) |
| --- | --- | --- |
| 1 | H19-O1-C2-C3 53°; O1-C2-C3-C4 -156°; C7-C8-S9-H28 72°; C7-C8-C10-C11 -6°; C10-C11-C12-C13 -168° | 0.00 |
| 2 | H19-O1-C2-C3 62°; O1-C2-C3-C4 -150°; C7-C8-S9-H28 70°; C7-C8-C10-C11 -6°; C10-C11-C12-C13 14° | 0.13 |
| 3 | H19-O1-C2-C3 -171°; O1-C2-C3-C4 -154°; C7-C8-S9-H28 -53°; C7-C8-C10-C11 116°; C10-C11-C12-C13 -18° | 0.70 |
| 4 | H19-O1-C2-C3 -59°; O1-C2-C3-C4 86°; C7-C8-S9-H28 69°; C7-C8-C10-C11 -6°; C10-C11-C12-C13 14° | 0.76 |
| 5 | H19-O1-C2-C3 -177°; O1-C2-C3-C4 -155°; C7-C8-S9-H28 74°; C7-C8-C10-C11 -12°; C10-C11-C12-C13 155° | 1.18 |